Conformers of N[C@@H](c1cccc([C@@H](C=O)Nc2nnno2)c1)[C@@H](O)n1cnnn1, computed (gas phase, atoms numbered as in the SMILES, hydrogens last, from a machine-learned potential, ±0.1 kcal/mol):

conformer: shape | relative energy (kcal/mol)
1: H25-N1-C2-C3 66°; N1-C2-C3-C4 -144°; C6-C7-C8-C9 82°; C7-C8-C9-O10 124°; C7-C8-N11-C12 61° | 0.00
2: H25-N1-C2-C3 72°; N1-C2-C3-C4 43°; C6-C7-C8-C9 132°; C7-C8-C9-O10 124°; C7-C8-N11-C12 79°; hydrogen bond O19-H···N1 2.14 Å | 1.41
3: H25-N1-C2-C3 -66°; N1-C2-C3-C4 -136°; C6-C7-C8-C9 87°; C7-C8-C9-O10 118°; C7-C8-N11-C12 52° | 3.29
4: H25-N1-C2-C3 52°; N1-C2-C3-C4 46°; C6-C7-C8-C9 107°; C7-C8-C9-O10 121°; C7-C8-N11-C12 67° | 5.16
5: H25-N1-C2-C3 -52°; N1-C2-C3-C4 -78°; C6-C7-C8-C9 87°; C7-C8-C9-O10 123°; C7-C8-N11-C12 73° | 5.88